## Binding of pairs of molecules, computed (gas phase, best geometry found, against the relaxed molecules far apart, machine-learned potential, ±0.1 kcal/mol)

pair: interaction energy (kcal/mol) | closest contact
C/C=C/CC=O with CNC(C)=O: -8.3 | O···H 2.08 Å
C=CCC#[N+][O-] with NC=O: -9.4 | O···H 1.98 Å
FCC(F)F with CN(C)C: -4.9 | H···H 2.52 Å
C/C(O)=C/[SiH3] with O: -5.3 | H···O 1.89 Å
NC[C@@H]1CN1 with CC: -2.4 | H···H 2.42 Å
[OH3+] with OO: -30.9 | H···O 1.33 Å
CC#N with Cc1ccccc1: -4.2 | H···C 2.85 Å
C=CCCP with F: -6.6 | P···H 2.28 Å
C[C@@H](Br)CCBr with CS: -3.2 | H···H 2.53 Å
COC with OCCO: -6.8 | O···H 1.85 Å
CCC(=O)CF with ClC(Cl)Cl: -4.2 | O···H 2.12 Å
NCCC[SiH3] with N#Cc1ccccc1: -6.2 | H···H 2.41 Å